Computed geometry of N=C(CC(F)(F)F)OC[N+](=O)[O-], C4H5F3N2O3 (isolated molecules, Å, at the energy minimum)

Rotational constants (GHz): 2.666, 0.408, 0.405

17
C4H5F3N2O3
C -0.1134 1.0667 -2.3487
N -0.3534 -1.3695 -0.2700
C -0.7024 -0.1047 1.9791
H 1.5913 0.0043 -1.7032
O -0.0811 0.5507 0.9299
H -0.1698 -1.7818 -1.1774
F -1.1352 1.7823 -1.8750
H -1.5377 -0.7214 1.6668
O -0.2559 -1.7072 3.5673
F 0.5425 1.8267 -3.2275
C 0.8115 0.6100 -1.2474
O 1.4148 -1.0712 2.3299
C 0.0839 -0.1904 -0.2024
F -0.6286 0.0304 -3.0211
H 1.2605 1.4911 -0.7983
N 0.2521 -1.0499 2.6761
H -0.9791 0.6340 2.7217